# Reaction enthalpies from bond strengths (computed, isolated molecules, 298.15 K, bond dissociation enthalpies in kJ/mol, ±1.9 kJ/mol)

C[N+]([O-])=CCC(=O)O + ClCl → O=C(O)CC=[N+]([O-])CCl + Cl; broken C-H in C[N+]([O-])=CCC(=O)O 400, Cl-Cl in ClCl 242; formed C-Cl in O=C(O)CC=[N+]([O-])CCl 306, H-Cl in Cl 431; ΔH 642 - 737 = -95 kJ/mol

C[N+]([O-])=CCCl + OO → C[N+]([O-])=CC(O)Cl + O; broken C-H in C[N+]([O-])=CCCl 323, O-O in OO 210; formed C-O in C[N+]([O-])=CC(O)Cl 326, H-O in O 496; ΔH 533 - 822 = -289 kJ/mol

C[N+]([O-])=CCN + ClCl → C[N+]([O-])=CCCl + NCl; broken C-N in C[N+]([O-])=CCN 253, Cl-Cl in ClCl 242; formed C-Cl in C[N+]([O-])=CCCl 244, N-Cl in NCl 256; ΔH 495 - 500 = -5 kJ/mol